Calculated conformers (gas phase, atoms numbered as in the SMILES, hydrogens last, from a machine-learned potential, ±0.1 kcal/mol):

**CC[C@H]1C[C@@H]2NCS[C@H]2C1**

conformer,shape,relative energy (kcal/mol)
1,C1-C2-C3-C4 179°,0.00
2,C1-C2-C3-C4 -57°,0.81
3,C1-C2-C3-C4 179°,3.10
4,C1-C2-C3-C4 -56°,3.91

**CC[C@]1(CSC2CCCCCCC2)C[C@H](C(N)=O)C[C@]2(Cl)SC[C@H]12**

conformer,shape,relative energy (kcal/mol)
1,C1-C2-C3-C4 -60°; C2-C3-C4-S5 -69°; C3-C4-S5-C6 106°; C4-S5-C6-C7 -102°; C14-C15-C16-N17 94°; C2 on C3 equatorial; C4 on C3 axial; C16 on C15 equatorial; Cl21 on C20 axial; S22 on C20 equatorial; C23 on C24 axial,0.00
2,C1-C2-C3-C4 62°; C2-C3-C4-S5 31°; C3-C4-S5-C6 70°; C4-S5-C6-C7 -176°; C14-C15-C16-N17 121°,0.70
3,C1-C2-C3-C4 51°; C2-C3-C4-S5 58°; C3-C4-S5-C6 156°; C4-S5-C6-C7 -64°; C14-C15-C16-N17 177°,1.32
4,C1-C2-C3-C4 51°; C2-C3-C4-S5 51°; C3-C4-S5-C6 156°; C4-S5-C6-C7 56°; C14-C15-C16-N17 -78°,1.37
5,C1-C2-C3-C4 54°; C2-C3-C4-S5 53°; C3-C4-S5-C6 126°; C4-S5-C6-C7 -123°; C14-C15-C16-N17 -8°; C2 on C3 equatorial; C4 on C3 axial; C16 on C15 equatorial; Cl21 on C20 axial; S22 on C20 equatorial; C23 on C24 axial,3.23